# Enthalpies of isomers of C5H8F3NO3, computed (gas phase, 298.15 K, from a machine-learned potential, ±2 kJ/mol)

| isomer | relative enthalpy (kJ/mol) |
| --- | --- |
| COCC(=O)NCOC(F)(F)F | 96.0 |
| N[C@H](O)CC(=O)COC(F)(F)F | 90.6 |
| CC(=O)[C@](N)(O)COC(F)(F)F | 71.2 |
| CC(=O)NCC(O)(O)C(F)(F)F | 0.0 |